# Calculated geometry (isolated molecules, Å, at the energy minimum)

23
C9H12O2
O -1.079 -1.551 1.836
C -0.362 0.389 0.544
C -1.473 -0.284 -1.498
H 3.344 1.309 0.295
C 2.723 2.127 0.637
C -1.657 -1.441 -0.524
C -0.898 -2.694 -0.917
H -1.355 -0.632 -2.521
C -0.224 0.440 -0.978
H -0.960 -3.516 -0.186
H 0.929 2.745 1.510
C 0.920 0.546 1.352
O -0.253 -2.800 -1.930
H 0.670 -0.112 -1.278
H -2.689 -1.741 -0.333
H 3.114 3.128 0.528
H 0.687 0.363 2.403
H -1.086 1.153 0.859
C -1.048 -0.945 0.794
C 1.527 1.902 1.178
H 1.635 -0.219 1.041
H -0.130 1.454 -1.359
H -2.338 0.378 -1.451
SMILES: C=CC[C@H]1CC[C@@H](C=O)C1=O

25
C9H14N2
H 2.142 -1.966 -0.808
C -1.017 -0.450 0.893
H -3.967 -0.602 0.197
C 1.756 -2.370 0.127
C -0.365 1.418 -1.021
C -1.686 1.273 -0.605
H 2.160 1.908 -2.493
N 2.407 1.929 -1.513
H 0.891 -2.989 -0.109
C -3.464 0.158 0.796
C 0.310 -0.335 0.498
H -3.517 -0.155 1.838
C 1.352 -1.249 1.085
H 2.521 -3.007 0.570
H -1.261 -1.182 1.655
H -0.128 2.152 -1.778
H -4.025 1.085 0.692
H -2.447 1.906 -1.042
N 1.970 0.724 -0.922
H 2.640 0.434 -0.230
H 2.239 -0.680 1.380
H 1.928 2.720 -1.094
C -2.038 0.337 0.359
C 0.642 0.622 -0.480
H 0.957 -1.680 2.005
SMILES: CCc1cc(C)ccc1NN